Electron affinities of radicals, computed (gas phase, 298.15 K, from a machine-learned potential, ±0.5 kcal/mol)

{"radical": "O=C1OCC[C]1O", "anion": "O=C1OCC[C-]1O", "electron_affinity_kcal_per_mol": 29.1}
{"radical": "O=C1OCC[C]1c1ccco1", "anion": "O=C1OCC[C-]1c1ccco1", "electron_affinity_kcal_per_mol": 41.4}
{"radical": "O=C1OCC[C]1CO", "anion": "O=C1OCC[C-]1CO", "electron_affinity_kcal_per_mol": 45.0}
{"radical": "O=C1OCC[C]1c1ccc(F)cc1", "anion": "O=C1OCC[C-]1c1ccc(F)cc1", "electron_affinity_kcal_per_mol": 48.6}
{"radical": "O=C1OCC[C]1c1ccc(Cl)cc1", "anion": "O=C1OCC[C-]1c1ccc(Cl)cc1", "electron_affinity_kcal_per_mol": 51.6}
{"radical": "O=C1OCC[C]1OC(F)(F)F", "anion": "O=C1OCC[C-]1OC(F)(F)F", "electron_affinity_kcal_per_mol": 52.2}
{"radical": "O=C[C]1COC(=O)C1", "anion": "O=C[C-]1COC(=O)C1", "electron_affinity_kcal_per_mol": 53.6}
{"radical": "O=CC1[CH]C(=O)OC1", "anion": "O=CC1[CH-]C(=O)OC1", "electron_affinity_kcal_per_mol": 54.3}
{"radical": "[O]CC1CCOC1=O", "anion": "O=C1OCCC1C[O-]", "electron_affinity_kcal_per_mol": 56.5}
{"radical": "O=C1OCC[C]1c1ccc(C(F)(F)F)cc1", "anion": "O=C1OCC[C-]1c1ccc(C(F)(F)F)cc1", "electron_affinity_kcal_per_mol": 57.3}
{"radical": "[O]C1CCOC1=O", "anion": "O=C1OCCC1[O-]", "electron_affinity_kcal_per_mol": 60.3}
{"radical": "O=C1OCC[C]1c1ccc([N+](=O)[O-])cc1", "anion": "O=C1OCC[C-]1c1ccc([N+](=O)[O-])cc1", "electron_affinity_kcal_per_mol": 65.1}
{"radical": "O=C[C]1CCOC1=O", "anion": "O=C[C-]1CCOC1=O", "electron_affinity_kcal_per_mol": 66.4}
{"radical": "O=C[C]1C(=O)OCC1c1ccco1", "anion": "O=C[C-]1C(=O)OCC1c1ccco1", "electron_affinity_kcal_per_mol": 70.5}
{"radical": "[C]#CCC1(C)OCCO1", "anion": "[C-]#CCC1(C)OCCO1", "electron_affinity_kcal_per_mol": 71.3}